## Conformers (computed, gas phase, atoms numbered as in the SMILES, hydrogens last, ±0.004 eV)

### C(#Cc1ccc2oncc2c1)Nc1ccccc1

conformer,shape,ΔE (eV)
1,C1-N12-C13-C14 174°,0.000
2,C1-N12-C13-C14 178°,0.002

### CC(C)(C)CC(=O)OCc1ccc(N)cc1

conformer,shape,ΔE (eV)
1,C1-C2-C5-C6 -67°; C2-C5-C6-O7 78°; C5-C6-O8-C9 171°; C6-O8-C9-C10 -82°; O8-C9-C10-C11 -79°,0.000
2,C1-C2-C5-C6 55°; C2-C5-C6-O7 79°; C5-C6-O8-C9 171°; C6-O8-C9-C10 -82°; O8-C9-C10-C11 96°,0.001
3,C1-C2-C5-C6 55°; C2-C5-C6-O7 77°; C5-C6-O8-C9 180°; C6-O8-C9-C10 88°; O8-C9-C10-C11 -90°,0.047
4,C1-C2-C5-C6 63°; C2-C5-C6-O7 -5°; C5-C6-O8-C9 -178°; C6-O8-C9-C10 84°; O8-C9-C10-C11 84°,0.055
5,C1-C2-C5-C6 -67°; C2-C5-C6-O7 24°; C5-C6-O8-C9 180°; C6-O8-C9-C10 -86°; O8-C9-C10-C11 -84°,0.057

### C=CC[C@@H]1CC[C@@H](F)C1=O

conformer,shape,ΔE (eV)
1,C1-C2-C3-C4 -116°; C2-C3-C4-C5 62°,0.000
2,C1-C2-C3-C4 117°; C2-C3-C4-C5 -65°,0.001
3,C1-C2-C3-C4 100°; C2-C3-C4-C5 54°,0.019
4,C1-C2-C3-C4 -115°; C2-C3-C4-C5 -64°,0.023
5,C1-C2-C3-C4 116°; C2-C3-C4-C5 -70°,0.028

### CC(C)(C)c1ncc(SCc2ccccn2)nn1

conformer,shape,ΔE (eV)
1,C1-C2-C5-N6 61°; C7-C8-S9-C10 -172°; C8-S9-C10-C11 81°; S9-C10-C11-C12 -103°,0.000
2,C1-C2-C5-N6 3°; C7-C8-S9-C10 174°; C8-S9-C10-C11 -79°; S9-C10-C11-C12 108°,0.033
3,C1-C2-C5-N6 101°; C7-C8-S9-C10 174°; C8-S9-C10-C11 -79°; S9-C10-C11-C12 108°,0.035
4,C1-C2-C5-N6 63°; C7-C8-S9-C10 11°; C8-S9-C10-C11 64°; S9-C10-C11-C12 53°,0.099
5,C1-C2-C5-N6 -5°; C7-C8-S9-C10 -178°; C8-S9-C10-C11 180°; S9-C10-C11-C12 86°,0.109

### CC(C)[C@@H]1C[C@@H](NN)[C@H]2CC[C@H](C#Cc3cnn[nH]3)CC[C@@H]2N1

conformer,shape,ΔE (eV)
1,C1-C2-C4-C5 168°; C5-C6-N7-N8 180°; C6-N7-N8-H36 141°,0.000
2,C1-C2-C4-C5 -176°; C5-C6-N7-N8 -67°; C6-N7-N8-H36 32°; C2 on C4 equatorial; N7 on C6 axial; C10 on C9 equatorial; C21 on C22 equatorial,0.124
3,C1-C2-C4-C5 -175°; C5-C6-N7-N8 -68°; C6-N7-N8-H36 32°; C2 on C4 equatorial; N7 on C6 axial; C10 on C9 equatorial; C21 on C22 equatorial,0.155
4,C1-C2-C4-C5 -60°; C5-C6-N7-N8 -140°; C6-N7-N8-H36 -157°; C2 on C4 equatorial; N7 on C6 axial; C10 on C9 equatorial; C21 on C22 equatorial,0.157
5,C1-C2-C4-C5 59°; C5-C6-N7-N8 -75°; C6-N7-N8-H36 -28°,0.218

### CC(C)[C@@H]1C[C@@H](NN)[C@H]2CC[C@H](C#Cc3cnn[nH]3)CC[C@H]2N1

conformer,shape,ΔE (eV)
1,C1-C2-C4-C5 173°; C5-C6-N7-N8 -169°; C6-N7-N8-H36 84°; C2 on C4 axial; N7 on C6 equatorial; C10 on C9 axial; C21 on C22 equatorial,0.000
2,C1-C2-C4-C5 -180°; C5-C6-N7-N8 -68°; C6-N7-N8-H36 -30°,0.118
3,C1-C2-C4-C5 180°; C5-C6-N7-N8 -64°; C6-N7-N8-H36 158°,0.155
4,C1-C2-C4-C5 -62°; C5-C6-N7-N8 -176°; C6-N7-N8-H36 -33°,0.169